Computed effects of one substituent (isolated molecules, 298.15 K, ±0.6 kcal/mol)

**Bond dissociation enthalpy**

substituent,molecule,product,bond dissociation enthalpy (kcal/mol)
amino,NC(=O)c1cc2ccc(N)cc2o1,NC(=O)c1cc2[c]cc(N)cc2o1 + [H],113.6
hydroxymethyl,NC(=O)c1cc2ccc(CO)cc2o1,NC(=O)c1cc2[c]cc(CO)cc2o1 + [H],113.7
ethynyl,C#Cc1ccc2cc(C(N)=O)oc2c1,C#Cc1c[c]c2cc(C(N)=O)oc2c1 + [H],114.0
trifluoromethyl,NC(=O)c1cc2ccc(C(F)(F)F)cc2o1,NC(=O)c1cc2[c]cc(C(F)(F)F)cc2o1 + [H],114.4
nitro,NC(=O)c1cc2ccc([N+](=O)[O-])cc2o1,NC(=O)c1cc2[c]cc([N+](=O)[O-])cc2o1 + [H],114.6

substituent,molecule,product,bond dissociation enthalpy (kcal/mol)
H,CC(C=O)C(N)=O,CC([C]=O)C(N)=O + [H],90.1
2-thienyl,NC(=O)C(C=O)Cc1cccs1,NC(=O)C([C]=O)Cc1cccs1 + [H],90.2
silyl,NC(=O)C(C=O)C[SiH3],NC(=O)C([C]=O)C[SiH3] + [H],90.3
fluoromethyl,NC(=O)C(C=O)CCF,NC(=O)C([C]=O)CCF + [H],90.4
2-hydroxyethyl,NC(=O)C(C=O)CCCO,NC(=O)C([C]=O)CCCO + [H],90.8

**Hydration of the carbonyl group with O**

substituent,molecule,product,reaction enthalpy (kcal/mol)
4-chlorophenyl,O=CC(Cl)Cc1ccc(Cl)cc1,OC(O)C(Cl)Cc1ccc(Cl)cc1,-10.5
propynyl,CC#CCC(Cl)C=O,CC#CCC(Cl)C(O)O,-10.4
4-cyanophenyl,N#Cc1ccc(CC(Cl)C=O)cc1,N#Cc1ccc(CC(Cl)C(O)O)cc1,-9.9
hydroxy,O=CC(Cl)CO,OCC(Cl)C(O)O,-9.8
chloromethyl,O=CC(Cl)CCCl,OC(O)C(Cl)CCCl,-8.3